# Geometry (computed, gas phase, Å, at the energy minimum)

36
C10H15ClNO8P
H 0.22 1.58 1.07
H 2.36 -0.58 1.04
H -3.37 -1.91 -0.01
O 2.96 1.29 -0.51
C 0.55 1.45 -2.95
H -2.03 2.14 -0.26
C -0.25 -1.17 0.27
C -0.58 -0.71 2.80
H 1.33 0.79 3.25
H -1.86 2.91 -1.84
O -1.43 -1.71 3.08
O -2.30 -0.05 0.77
O 1.87 3.03 0.20
C -1.33 2.36 -1.06
H -0.86 -2.05 -2.01
C 0.94 0.93 0.59
H 0.05 1.96 -3.77
O 0.16 -2.43 -0.24
H -2.02 -1.39 3.76
C 1.54 -0.09 1.56
H 0.75 -2.10 1.94
H -0.51 2.98 -0.69
C -0.08 -2.68 -1.59
Cl 1.39 -2.41 -2.60
C 0.35 0.05 -0.51
O 2.06 0.43 2.74
N 2.01 1.82 0.05
C 0.39 -1.10 1.70
O -0.58 0.34 3.39
O -2.43 -2.12 -0.09
C -1.77 -1.05 0.34
H 1.20 -0.36 -1.06
H 1.12 0.62 -3.36
H -0.32 -3.73 -1.69
P -0.74 0.80 -1.82
H 1.22 2.16 -2.47

Structure: CP(C)[C@H]1[C@H]([N+](=O)[O-])[C@@H](O)[C@@H](C(=O)O)[C@@]1(OCCl)C(=O)O

17
C4H9NO2S
C 1.15 1.63 0.74
H 0.95 1.39 1.78
N -0.56 0.09 -0.02
C -1.03 -0.99 -0.69
O -0.31 -1.64 -1.44
C 0.86 0.41 -0.12
H -2.53 -2.37 -0.11
S 2.84 2.23 0.54
H 3.42 1.06 0.85
H -2.97 -0.68 0.24
H 1.07 0.62 -1.17
C -2.48 -1.34 -0.46
H 1.50 -1.37 -0.27
H -1.09 0.46 0.75
H -2.99 -1.30 -1.42
H 0.51 2.45 0.44
O 1.66 -0.64 0.34

Structure: CC(=O)N[C@H](O)CS

32
C14H12N6
H -4.20 0.75 -3.58
H -2.94 -0.41 -5.36
C 2.90 -2.69 1.26
N 3.17 -1.41 3.26
N 1.07 1.51 2.90
C -0.42 2.41 1.22
N 0.32 -0.04 -0.40
H 4.16 -3.18 2.96
N -0.90 0.18 -0.53
C 2.29 -0.54 2.68
H 0.31 -1.07 -2.62
N 2.05 -1.88 0.69
H -2.12 1.31 1.29
H -3.19 1.00 -1.31
C -2.50 -0.30 -4.37
C -3.22 0.36 -3.37
C 1.74 -0.76 1.41
H 3.18 -3.58 0.70
C 1.91 0.63 3.38
C -1.24 -0.81 -4.11
C 3.46 -2.46 2.54
C -0.67 -0.67 -2.85
N -1.80 2.21 1.65
C -1.39 -0.01 -1.85
C 0.52 1.31 1.66
H -0.69 -1.33 -4.89
H -0.40 2.51 0.14
H -0.06 3.34 1.66
C 0.81 0.19 0.91
H 2.32 0.80 4.37
H -1.83 2.15 2.66
C -2.66 0.49 -2.11

Structure: NCc1ncc2nccnc2c1/N=N/c1ccccc1